**Computed reaction enthalpies from bond strengths (isolated molecules, 298.15 K, bond dissociation enthalpies in kJ/mol, ±2 kJ/mol)**

CCCOCOC(C)=O + F → CCCF + CC(=O)OCO: ΔH 1.1 kJ/mol
  broken: C-O in CCCOCOC(C)=O 354.4, F-H in F 570.3
  formed: C-F in CCCF 474.0, O-H in CC(=O)OCO 449.6

CCCOCS(C)(=O)=O + S → CS(=O)(=O)COCS + CC: ΔH 16.5 kJ/mol
  broken: C-C in CCCOCS(C)(=O)=O 369.8, S-H in S 380.5
  formed: C-S in CS(=O)(=O)COCS 311.0, C-H in CC 422.8

CCCOCc1ccccc1 + O → OCc1ccccc1 + CCCO: ΔH 24.7 kJ/mol
  broken: C-O in CCCOCc1ccccc1 306.1, O-H in O 496.4
  formed: C-O in OCc1ccccc1 340.2, O-H in CCCO 437.6